Deprotonation enthalpies, calculated (isolated molecules, 298.15 K, from a machine-learned potential, ±0.5 kcal/mol)

**O=C(OCS)C(O)C1CC1**

{"ion_formed": "O=C(OC[S-])C(O)C1CC1", "atom": "S", "deprotonation_enthalpy_kcal_per_mol": 340.4}
{"ion_formed": "O=C(OCS)[C-](O)C1CC1", "atom": "C", "deprotonation_enthalpy_kcal_per_mol": 361.7}
{"ion_formed": "O=C(OCS)C([O-])C1CC1", "atom": "O", "deprotonation_enthalpy_kcal_per_mol": 363.8}

**CS(=O)(=O)C=C=O**

{"ion_formed": "[CH2-]S(=O)(=O)C=C=O", "atom": "C", "deprotonation_enthalpy_kcal_per_mol": 360.7}

**COc1ccc(C(=O)C(=O)S(C)(=O)=O)cc1**

{"ion_formed": "[CH2-]S(=O)(=O)C(=O)C(=O)c1ccc(OC)cc1", "atom": "C", "deprotonation_enthalpy_kcal_per_mol": 349.3}

**CCc1c[nH]c(OC)n1**

{"ion_formed": "CCc1c[n-]c(OC)n1", "atom": "N", "deprotonation_enthalpy_kcal_per_mol": 349.6}

**C=CC(C=O)OC=COC(F)(F)F**

{"ion_formed": "C=C[C-](C=O)OC=COC(F)(F)F", "atom": "C", "deprotonation_enthalpy_kcal_per_mol": 337.8}

**N#Cc1ccc(O)o1**

{"ion_formed": "N#Cc1ccc([O-])o1", "atom": "O", "deprotonation_enthalpy_kcal_per_mol": 321.1}

**CC(C)(C)CC(O)C(=O)NCN**

{"ion_formed": "CC(C)(C)CC(O)C(=O)[N-]CN", "atom": "N", "deprotonation_enthalpy_kcal_per_mol": 346.5}
{"ion_formed": "CC(C)(C)CC([O-])C(=O)NCN", "atom": "O", "deprotonation_enthalpy_kcal_per_mol": 352.6}
{"ion_formed": "CC(C)(C)C[C-](O)C(=O)NCN", "atom": "C", "deprotonation_enthalpy_kcal_per_mol": 369.1}
{"ion_formed": "CC(C)(C)CC(O)C(=O)NC[NH-]", "atom": "N", "deprotonation_enthalpy_kcal_per_mol": 376.0}

**NC1COC(Br)C1**

{"ion_formed": "[NH-]C1COC(Br)C1", "atom": "N", "deprotonation_enthalpy_kcal_per_mol": 381.9}

**CC(=O)OC1C=CC=C1**

{"ion_formed": "[CH2-]C(=O)OC1C=CC=C1", "atom": "C", "deprotonation_enthalpy_kcal_per_mol": 368.3}

**COC(=O)CNC(=O)Cc1ccccc1**

{"ion_formed": "COC(=O)C[N-]C(=O)Cc1ccccc1", "atom": "N", "deprotonation_enthalpy_kcal_per_mol": 351.8}
{"ion_formed": "COC(=O)CNC(=O)[CH-]c1ccccc1", "atom": "C", "deprotonation_enthalpy_kcal_per_mol": 357.8}
{"ion_formed": "COC(=O)[CH-]NC(=O)Cc1ccccc1", "atom": "C", "deprotonation_enthalpy_kcal_per_mol": 359.0}